Bonds broken and formed (calculated, isolated molecules, 298.15 K, bond dissociation enthalpies in kJ/mol, from a machine-learned potential, ±2 kJ/mol):

CSc1cc(N)c[nH]1 + chlorine (ClCl) -> CSc1[nH]cc(N)c1Cl + hydrogen chloride (Cl); broken C-H in CSc1cc(N)c[nH]1 502.4, Cl-Cl in chlorine (ClCl) 242.0; formed C-Cl in CSc1[nH]cc(N)c1Cl 434.1, H-Cl in hydrogen chloride (Cl) 431.1; ΔH 744.4 - 865.2 = -120.8 kJ/mol